Geometry, calculated (isolated molecules, Å, at the energy minimum)

CC[C@@H]1C[C@@]2(OC)OCSC[C@@]2(C(=O)OC)CC[C@H]1C#N, C15H23NO4S:

Rotational constants (GHz): 0.388, 0.232, 0.213

44
CC[C@@H]1C[C@@]2(OC)OCSC[C@@]2(C(=O)OC)CC[C@H]1C#N
C 0.54 2.40 1.51
H 2.89 -1.60 -0.15
C 0.08 0.12 2.43
H 1.63 0.40 5.22
O 1.98 0.09 0.64
H 0.08 -0.45 4.97
H -0.34 -3.81 -3.38
C 2.97 -0.52 -0.18
H -1.93 2.05 1.43
H -2.06 -2.18 -2.87
C 1.04 -0.18 4.53
H 1.62 2.83 -1.90
C 0.72 0.33 0.04
O 0.87 1.15 -1.10
H -3.11 1.64 -0.48
H 1.56 -1.09 4.24
H 0.90 -1.58 -0.84
C -0.07 1.03 1.20
H 0.80 -3.08 -2.27
C 0.08 -0.96 -0.47
C -1.59 1.14 0.92
H -0.36 -1.49 0.37
H -2.09 0.31 1.41
C -2.11 1.20 -0.52
H -2.75 -0.85 -0.47
S 0.51 3.52 0.09
C 1.50 2.40 -0.91
C -0.04 -2.87 -2.92
H -0.50 -0.24 -2.41
H 3.93 -0.22 0.23
C -2.24 -0.18 -1.18
C -0.93 -0.85 -1.61
H -0.02 2.88 2.31
H 0.30 -2.21 -3.72
H -1.54 -2.90 -1.36
C -3.13 -0.04 -2.34
H 2.47 2.27 -0.44
O -0.45 -0.95 2.55
N -3.81 0.09 -3.27
H 1.57 2.30 1.84
O 0.85 0.66 3.38
H -1.50 1.85 -1.14
C -1.22 -2.24 -2.18
H 2.89 -0.17 -1.21

CC[C@@H]1C[C@]2(OC)OCSC[C@@]2(C(=O)OC)CC[C@@H]1C#N, C15H23NO4S:

Rotational constants (GHz): 0.446, 0.253, 0.190

44
CC[C@@H]1C[C@]2(OC)OCSC[C@@]2(C(=O)OC)CC[C@@H]1C#N
H -0.24 -3.17 -2.39
O -2.59 1.58 1.63
C -1.76 1.43 0.58
H 3.01 -0.74 -1.83
C -0.68 -0.26 -0.96
H 3.91 -2.12 0.11
C -2.62 -0.29 -2.34
H 0.19 1.38 1.92
C -2.80 -0.80 0.28
H 4.47 -0.62 0.86
H -1.38 -0.63 2.41
H -3.01 0.23 -3.22
S -3.84 -0.09 -1.03
C 0.05 -2.13 -2.27
H 1.14 -2.08 -2.15
H 1.46 -1.42 -0.08
H 2.39 -0.64 1.87
H -0.33 -1.58 1.38
C -0.67 -0.56 1.58
H -3.35 -0.67 1.21
C 0.48 0.34 2.03
H 1.03 0.34 -2.04
C 1.76 -0.37 -0.14
H -2.63 -1.86 0.10
H 0.65 0.20 3.10
H -3.59 2.89 2.79
C 1.83 0.12 1.32
H -0.24 -1.56 -3.15
C 2.61 1.36 1.42
C 3.13 -0.32 -0.82
O -1.31 2.37 -0.02
H -3.45 3.38 1.08
N 3.22 2.34 1.50
O -1.37 0.30 -2.06
C 4.22 -1.09 -0.09
C -2.94 2.93 1.93
H 0.64 1.41 -0.72
C 0.71 0.36 -0.99
H 5.13 -1.12 -0.69
H -2.51 -1.35 -2.56
O -0.62 -1.67 -1.10
H 3.43 0.72 -0.95
C -1.46 -0.05 0.36
H -2.04 3.51 2.15

COC(=O)[C@@]12CC[C@@H](C#N)N[C@@H]1CC2, C10H14N2O2:

Rotational constants (GHz): 1.233, 0.467, 0.403

28
COC(=O)[C@@]12CC[C@@H](C#N)N[C@@H]1CC2
H -1.22 1.69 -1.83
C -1.42 -0.46 0.64
C -3.43 -0.22 1.82
H 1.63 -1.98 0.02
H 0.15 -0.47 -3.33
N 4.58 -1.04 1.17
H -4.24 0.50 1.87
H -3.79 -1.19 1.50
C 0.25 0.04 -2.37
C 1.57 0.64 1.05
C 0.36 1.24 0.33
O -1.23 -1.51 1.19
H -0.26 1.82 1.02
H -2.94 -0.32 2.79
C 3.64 -0.64 0.64
H 1.04 0.78 -2.44
N 1.72 -1.21 -0.64
O -2.50 0.31 0.85
H 2.16 1.42 1.52
H 0.72 1.94 -0.43
C -0.48 0.16 -0.35
H 1.25 -0.06 1.82
H -0.15 -1.77 -1.26
H 2.74 0.60 -0.75
C 0.41 -0.85 -1.12
C 2.42 -0.11 0.02
C -1.03 0.62 -1.72
H -1.92 0.06 -2.01